Enthalpies of isomers, calculated (isolated molecules, 298.15 K)

C11H13NO2S (±0.011 eV):

{"isomer": "CSCC(=O)O/N=C\\c1ccc(C)cc1", "delta_h_relative_to_the_lowest_isomer_listed_ev": 0.096}
{"isomer": "CSCC(=O)O/N=C/c1ccc(C)cc1", "delta_h_relative_to_the_lowest_isomer_listed_ev": 0.000}

C8H17O5P (±0.03 eV):

{"isomer": "COP(=O)(CC(=O)OCC(C)C)OC", "delta_h_relative_to_the_lowest_isomer_listed_ev": 0.521}
{"isomer": "COP(=O)(OC)O[C@H]1CCC[C@H]1CO", "delta_h_relative_to_the_lowest_isomer_listed_ev": 0.179}
{"isomer": "CC[C@H]1CO[C@@H](OP(=O)(OC)OC)C1", "delta_h_relative_to_the_lowest_isomer_listed_ev": 0.386}
{"isomer": "COP(=O)(OC)OCCCCC(C)=O", "delta_h_relative_to_the_lowest_isomer_listed_ev": 0.261}
{"isomer": "COP(=O)(OC)O[C@H]1CCC[C@@H](O)C1", "delta_h_relative_to_the_lowest_isomer_listed_ev": 0.000}